Geometry, calculated (isolated molecules, Å, at the energy minimum)

18
C6H5F3N2O2
H 2.1189 0.6849 2.0468
F 1.2484 -1.7407 1.9963
C 1.0718 -1.4483 0.7045
N -1.8544 -0.2204 -0.6092
C -1.1666 0.3809 -2.6406
F 2.2224 -1.6971 0.0732
C -0.8074 0.1471 -1.2862
H -0.8117 1.4219 1.2762
N -2.4377 0.1499 -2.7684
C 0.6658 -0.0098 0.5376
C -0.0714 0.7138 1.6115
O 0.4369 0.3138 -0.8118
C 1.3775 1.0248 1.3408
H -0.3236 0.1578 2.5000
O -2.8792 -0.2221 -1.5298
F 0.1627 -2.2879 0.2124
H 1.6038 1.9382 0.8143
H -0.5562 0.6930 -3.4680

Structure: FC(F)(F)C1(Oc2cnon2)CC1